## Calculated geometry of COC(=O)c1cc(C(N)=O)cc(C(=O)n2cnc3cnccc32)n1, C15H11N5O4 (isolated molecules, Å, at the energy minimum)

Rotational constants (GHz): 0.365, 0.142, 0.102

35
COC(=O)c1cc(C(N)=O)cc(C(=O)n2cnc3cnccc32)n1
C -1.5188 -2.8826 -1.1998
H 5.9658 0.3813 0.9357
H 1.0868 -4.6973 -1.6031
H 4.5224 4.0704 2.0623
C -4.6125 0.8609 -0.1718
C -0.8372 0.4605 0.0848
C -1.7302 -1.4791 -0.7153
C 4.2881 3.0857 1.6804
H -0.3556 -4.6963 -2.6595
H -3.8663 -1.5830 -0.9588
O -0.2345 -3.2340 -1.1897
N 3.4016 -0.6184 0.2431
O -2.4241 -3.5941 -1.5535
C 2.9645 2.7698 1.3941
H -3.9765 2.8209 -0.3244
O -5.5607 0.1034 -0.1682
N 5.3396 2.2636 1.5246
C 0.3386 1.2902 0.5225
N 1.6286 0.7601 0.5033
H -5.6725 2.5798 -0.1532
N -4.7398 2.2109 -0.1036
H -0.4870 -5.2853 -0.9931
C -3.2057 0.3317 -0.2259
N -0.6561 -0.7802 -0.3486
C 5.1149 1.0381 1.0577
H -2.1552 2.0713 0.5482
C -3.0232 -0.9754 -0.6662
O 0.1568 2.4285 0.8949
C 2.7568 1.4855 0.9082
C 3.8317 0.6130 0.7378
C 0.0116 -4.5731 -1.6446
C 2.1226 -0.5069 0.1168
C -2.0930 1.0648 0.1629
H 1.4495 -1.2630 -0.2409
H 2.1689 3.4782 1.5429